## Computed effects of one substituent (gas phase, 298.15 K, machine-learned potential, ±3 kJ/mol)

### Addition of bromine to the C=C bond with BrBr

substituent: molecule; product; reaction enthalpy (kJ/mol)
H: C1=CC(c2ccncc2)C1; BrC1CC(c2ccncc2)C1Br; -144.8
benzyl: C1=C(Cc2ccccc2)CC1c1ccncc1; BrC1C(c2ccncc2)CC1(Br)Cc1ccccc1; -138.5
2-oxopropyl: CC(=O)CC1=CC(c2ccncc2)C1; CC(=O)CC1(Br)CC(c2ccncc2)C1Br; -135.9
cyclopropyl: C1=C(C2CC2)CC1c1ccncc1; BrC1C(c2ccncc2)CC1(Br)C1CC1; -135.5
methylthio: CSC1=CC(c2ccncc2)C1; CSC1(Br)CC(c2ccncc2)C1Br; -121.7
2-furyl: C1=C(c2ccco2)CC1c1ccncc1; BrC1C(c2ccncc2)CC1(Br)c1ccco1; -116.4
cyano: N#CC1=CC(c2ccncc2)C1; N#CC1(Br)CC(c2ccncc2)C1Br; -111.2

### Bond dissociation enthalpy

substituent: molecule; product; bond dissociation enthalpy (kJ/mol)
isopropyl: CC(C)CNCN(C)C; CC(C)C[NH] + [CH2]N(C)C; 317.9
ethyl: CCCNCN(C)C; CCC[NH] + [CH2]N(C)C; 320.2
carbamoyl: CN(C)CNCC(N)=O; [CH2]N(C)C + [NH]CC(N)=O; 320.2
methylthio: CSCNCN(C)C; CSC[NH] + [CH2]N(C)C; 325.1
phenyl: CN(C)CNCc1ccccc1; [CH2]N(C)C + [NH]Cc1ccccc1; 326.1
mercapto: CN(C)CNCS; [CH2]N(C)C + [NH]CS; 327.4
benzyl: CN(C)CNCCc1ccccc1; [CH2]N(C)C + [NH]CCc1ccccc1; 327.7
acetamido: CC(=O)NCNCN(C)C; CC(=O)NC[NH] + [CH2]N(C)C; 335.9

### Hydrolysis of the C(=O)-N bond with O

substituent: molecule; product; reaction enthalpy (kJ/mol)
acetyl: CC(=O)OCNC(=O)C(N)C(C)=O; CC(=O)C(N)C(=O)O + CC(=O)OCN; 19.1
hydroxymethyl: CC(=O)OCNC(=O)C(N)CO; CC(=O)OCN + NC(CO)C(=O)O; 21.2
acetoxy: CC(=O)OCNC(=O)C(N)OC(C)=O; CC(=O)OC(N)C(=O)O + CC(=O)OCN; 26.9
trifluoromethyl: CC(=O)OCNC(=O)C(N)C(F)(F)F; CC(=O)OCN + NC(C(=O)O)C(F)(F)F; 28.9
methoxycarbonyl: COC(=O)C(N)C(=O)NCOC(C)=O; CC(=O)OCN + COC(=O)C(N)C(=O)O; 29.1
cyclopropyl: CC(=O)OCNC(=O)C(N)C1CC1; CC(=O)OCN + NC(C(=O)O)C1CC1; 29.1
formyl: CC(=O)OCNC(=O)C(N)C=O; CC(=O)OCN + NC(C=O)C(=O)O; 29.8
4-chlorophenyl: CC(=O)OCNC(=O)C(N)c1ccc(Cl)cc1; CC(=O)OCN + NC(C(=O)O)c1ccc(Cl)cc1; 31.6